Deprotonation enthalpies of CC(=O)c1cc(C(=O)N(C(=O)O)C(C)(C)C)ccc1S(C)(=O)=O, computed (isolated molecules, 298.15 K, from a machine-learned potential, ±0.8 kcal/mol)

ion formed: atom | deprotonation enthalpy (kcal/mol)
CC(=O)c1cc(C(=O)N(C(=O)[O-])C(C)(C)C)ccc1S(C)(=O)=O: O | 317.0
[CH2-]C(=O)c1cc(C(=O)N(C(=O)O)C(C)(C)C)ccc1S(C)(=O)=O: C | 346.6
[CH2-]S(=O)(=O)c1ccc(C(=O)N(C(=O)O)C(C)(C)C)cc1C(C)=O: C | 353.3